Calculated vibrations (gas phase, harmonic)

C[C@H](N[C@]1(SCS)C[C@H]1C(F)F)c1cnsn1, C9H13F2N3S3

Frequencies (harmonic, cm-1): 27, 34, 44, 63, 76, 87, 98, 112, 141, 163, 191, 202, 239, 248, 257, 261, 307, 358, 377, 419, 428, 447, 528, 542, 560, 586, 631, 650, 675, 721, 724, 738, 778, 792, 812, 846, 872, 888, 904, 943, 973, 988, 1000, 1009, 1034, 1066, 1088, 1093, 1125, 1132, 1172, 1201, 1207, 1212, 1230, 1256, 1263, 1311, 1347, 1362, 1369, 1394, 1408, 1414, 1442, 1459, 1482, 1499, 1502, 1506, 1547, 2713, 3020, 3040, 3086, 3110, 3119, 3134, 3152, 3164, 3195, 3223, 3251, 3509
Zero-point energy: 583.6 kJ/mol
Entropy at 298.15 K (vibrations below 60 cm^-1 counted as 60): 578.1 J/(mol K)
Rotational constants (GHz): 0.410, 0.285, 0.270

C[C@H](N[C@@]1(SCS)C[C@@H]1C(F)F)c1cnsn1, C9H13F2N3S3

Frequencies (harmonic, cm-1): 17, 42, 47, 56, 64, 76, 96, 118, 133, 162, 169, 205, 219, 241, 250, 269, 319, 331, 366, 394, 445, 479, 528, 543, 554, 595, 617, 626, 718, 720, 725, 776, 782, 799, 814, 856, 870, 892, 894, 934, 982, 985, 987, 1010, 1064, 1089, 1092, 1097, 1126, 1133, 1164, 1178, 1202, 1205, 1218, 1242, 1267, 1312, 1342, 1350, 1354, 1389, 1407, 1415, 1456, 1460, 1485, 1498, 1500, 1512, 1530, 2692, 3041, 3058, 3061, 3120, 3123, 3127, 3138, 3148, 3186, 3219, 3247, 3513
Zero-point energy: 583.0 kJ/mol
Entropy at 298.15 K (vibrations below 60 cm^-1 counted as 60): 584.0 J/(mol K)
Rotational constants (GHz): 0.479, 0.249, 0.199

C[C@H](N[C@@]12CCC[C@@H]1C2)c1cnc[nH]1, C11H17N3

Frequencies (harmonic, cm-1): 39, 49, 76, 96, 146, 192, 221, 253, 264, 292, 349, 378, 416, 443, 542, 577, 589, 618, 680, 684, 702, 752, 823, 825, 828, 850, 872, 890, 900, 916, 933, 952, 973, 977, 1011, 1014, 1051, 1054, 1072, 1088, 1101, 1114, 1133, 1137, 1153, 1190, 1210, 1259, 1264, 1266, 1275, 1296, 1330, 1346, 1348, 1353, 1360, 1386, 1406, 1416, 1448, 1482, 1490, 1494, 1497, 1500, 1506, 1516, 1524, 1624, 2981, 3021, 3040, 3043, 3061, 3076, 3088, 3114, 3123, 3132, 3138, 3186, 3234, 3253, 3260, 3481, 3661
Zero-point energy: 716.0 kJ/mol
Entropy at 298.15 K (vibrations below 60 cm^-1 counted as 60): 467.1 J/(mol K)
Rotational constants (GHz): 1.887, 0.329, 0.325